# Reaction enthalpies from bond strengths (calculated, isolated molecules, 298.15 K, bond dissociation enthalpies in kJ/mol, ±2 kJ/mol)

C=CCNC(=O)OCC=C + chlorine (ClCl) → hydrogen chloride (Cl) + C=CCOC(=O)NC(Cl)C=C; broken H-C in C=CCNC(=O)OCC=C 330, Cl-Cl in chlorine (ClCl) 242; formed H-Cl in hydrogen chloride (Cl) 431, C-Cl in C=CCOC(=O)NC(Cl)C=C 270; ΔH 572 - 701 = -129 kJ/mol